**Enthalpies of homolysis of CN=C(CCl)CC1CCC1 (calculated, gas phase, 298.15 K, some bonds left out, ±2 kJ/mol)**

bond	radicals formed	enthalpy of homolysis (kJ/mol)
C-H	CN=C(CCl)CC1[CH]CC1 + hydrogen atom, [H]	419.9
C-H	CN=C(CCl)CC1C[CH]C1 + hydrogen atom, [H]	418.7
C-H	CN=C(CCl)C[C]1CCC1 + hydrogen atom, [H]	409.5
C-H	CN=C([CH]C1CCC1)CCl + hydrogen atom, [H]	369.3
C-H	[CH2]N=C(CCl)CC1CCC1 + hydrogen atom, [H]	363.3
C-C	CN=[C]CCl + [CH2]C1CCC1	360.9
C-C	CN=[C]CC1CCC1 + [CH2]Cl	350.6
C-C	[CH2]C(CCl)=NC + [CH]1CCC1	336.0
C-Cl	[CH2]C(CC1CCC1)=NC + chlorine atom, [Cl]	306.3
C-N	methyl radical, [CH3] + [N]=C(CCl)CC1CCC1	304.1